Tautomeric equilibria (calculated, gas phase, 298.15 K, from a machine-learned potential, ±3 kJ/mol)

tautomer A	tautomer B	ΔH (A to B) (kJ/mol)	ΔG (A to B) (kJ/mol)
N=C(c1ccc(C(F)(F)F)cc1)C(O)O	NC(C(=O)O)c1ccc(C(F)(F)F)cc1	-75	-76
NC(=C(O)O)c1ccc(C(F)(F)F)cc1	NC(C(=O)O)c1ccc(C(F)(F)F)cc1	-83	-83